**Torsional energies of C/N=N/Cc1ccc(Cl)cc1 (calculated, gas phase, the rest relaxed at each angle, atoms numbered as in the SMILES, hydrogens last, machine-learned potential, ±0.004 eV)**

N2-N3-C4-C5 angle (degrees)	relative energy (eV)
-165	0.073
-150	0.044
-135	0.017
-120	0.000
-105	0.000
-90	0.018
-75	0.050
-60	0.078
-45	0.088
-30	0.079
-15	0.064
0	0.057
15	0.064
30	0.079
45	0.088
60	0.078
75	0.050
90	0.018
105	0.000
120	0.000
135	0.017
150	0.044
165	0.073
180	0.086